**Vibrations, computed (gas phase, harmonic)**

**O=C(O)C[C@@H]1C=C1c1ccncc1, C10H9NO2**

Vibrational wavenumbers, cm⁻¹: 32, 48, 74, 88, 128, 166, 236, 350, 377, 386, 416, 473, 493, 525, 578, 640, 664, 675, 710, 718, 762, 844, 887, 900, 909, 930, 988, 1004, 1011, 1020, 1057, 1070, 1090, 1105, 1163, 1189, 1223, 1239, 1250, 1271, 1304, 1358, 1393, 1426, 1442, 1459, 1524, 1597, 1638, 1803, 1811, 3046, 3084, 3098, 3174, 3177, 3199, 3206, 3280, 3770
Zero-point energy: 445.5 kJ/mol
Entropy at 298.15 K (vibrations below 60 cm^-1 counted as 60): 447.9 J/(mol K)
Rotational constants (GHz): 1.524, 0.467, 0.380

**O=CC1=C[C@@H]1[C@H]1CO1, C6H6O2**

Vibrational wavenumbers, cm⁻¹: 65, 93, 130, 198, 245, 303, 482, 580, 621, 728, 761, 796, 905, 919, 972, 1000, 1029, 1077, 1101, 1109, 1171, 1181, 1248, 1286, 1374, 1406, 1428, 1529, 1723, 1780, 2980, 3102, 3111, 3128, 3213, 3285
Zero-point energy: 275.5 kJ/mol
Entropy at 298.15 K (vibrations below 60 cm^-1 counted as 60): 366.3 J/(mol K)
Rotational constants (GHz): 3.199, 1.863, 1.371

**O=CC1=C[C@@H]1CC(=O)O, C6H6O3**

Vibrational wavenumbers, cm⁻¹: 29, 57, 64, 137, 151, 256, 351, 414, 481, 533, 576, 632, 659, 741, 763, 876, 899, 975, 1002, 1051, 1064, 1114, 1161, 1224, 1264, 1306, 1391, 1404, 1431, 1460, 1725, 1775, 1817, 2972, 3054, 3096, 3120, 3284, 3772
Zero-point energy: 287.6 kJ/mol
Entropy at 298.15 K (vibrations below 60 cm^-1 counted as 60): 402.8 J/(mol K)
Rotational constants (GHz): 4.343, 0.753, 0.673

**O=CC1=C[C@@H]1Cl, C4H3ClO**

Vibrational wavenumbers, cm⁻¹: 79, 131, 217, 357, 429, 571, 696, 769, 790, 956, 1000, 1045, 1108, 1222, 1299, 1407, 1736, 1771, 2979, 3175, 3288
Zero-point energy: 149.7 kJ/mol
Entropy at 298.15 K (vibrations below 60 cm^-1 counted as 60): 333.8 J/(mol K)
Rotational constants (GHz): 5.733, 1.792, 1.450

**O=CC1=C[C@@H]1c1cccs1, C8H6OS**

Vibrational wavenumbers, cm⁻¹: 18, 61, 119, 148, 166, 268, 346, 417, 507, 564, 576, 622, 705, 712, 756, 768, 790, 855, 869, 919, 938, 1000, 1045, 1048, 1064, 1097, 1149, 1240, 1273, 1371, 1389, 1405, 1481, 1578, 1726, 1777, 2974, 3108, 3207, 3224, 3254, 3286
Zero-point energy: 298.0 kJ/mol
Entropy at 298.15 K (vibrations below 60 cm^-1 counted as 60): 403.3 J/(mol K)
Rotational constants (GHz): 2.538, 0.736, 0.598

**O=C[C@@H]1C=C1CC(=O)O, C6H6O3**

Vibrational wavenumbers, cm⁻¹: 37, 51, 78, 151, 247, 287, 341, 396, 461, 508, 535, 631, 655, 714, 744, 890, 933, 981, 1020, 1043, 1067, 1121, 1152, 1163, 1249, 1299, 1319, 1412, 1418, 1453, 1767, 1825, 1861, 2937, 3059, 3107, 3114, 3298, 3769
Zero-point energy: 287.7 kJ/mol
Entropy at 298.15 K (vibrations below 60 cm^-1 counted as 60): 396.7 J/(mol K)
Rotational constants (GHz): 2.857, 1.053, 0.825